Molecules heated until they break, 1.5 ps at each temperature, computed:

| SMILES | first breaks at (K) | bonds broken | pieces |
| --- | --- | --- | --- |
| C1C2CC3CC1CC(C14CC(C56CC7CC(CC(C7)C5)C6)(C1)C4)(C2)C3 | 4000 | 4 C–C | C23H33 and C2H3 |
| C=COSc1cc(SOC=C)cc(SOC=C)c1 | 2500 | O–S | C10H9O2S3 and C2H3O |
| COCC12CC3(Br)CC(PSC(F)(F)Br)(C1)CC(C(C)(C)C1CCCCC1)(C3)C2 | 3200 | C–O | C21H32Br2F2PS and CH3O |
| CC(C)(SSC12C3(N=NSSc4ccc(P)cc4)C4(SC#CSCl)C5C([SiH3])(C41[SiH2]Pc1ccccc1)C2(c1ccc(CO[N+](=O)[O-])cc1)C53C(=O)C12CC(Br)(C1)C2)C(=O)C=O | 1800 | 2 C–C, C–N and N–S | C34H31BrClNO6PS4Si2, C6H6PS2 and N2 (nitrogen) |
| NNNNC12CC3(NNNN)CC(NNNN)(C1)CC(NNNN)(C2)C3 | 2500 | 5 N–N | C10H19N7, 3 H3N2, H2N2 and H2N |
| BrCC12CC(c3ccc(C45CC(CBr)(C4)C5)s3)(C1)C2 | none up to 4000 | none | C16H18Br2S |
| Fc1cc(F)c2c(F)c(F)c(F)c(F)c2c1 | none up to 4000 | none | C10H2F6 |
| C1CC([SiH2]PC2CC2)CC([SiH2]PC2CC2)C1 | 3200 | 4 C–C and C–H | 2 C5H11PSi and C2H4 |

---

| SMILES | first breaks at (K) | bonds broken | pieces |
| --- | --- | --- | --- |
| SP1(S)=N[PH2]=NP(S)(S)=N1 | 4000 | 3 P–S and S–H | P3H2N3S, H2S and 2 HS |
| CC(C)(SSc1cc2ccc3cccc4ccc(c1SSC(C)(C)C1CC1)c2c34)C1CC1 | 3200 | 3 C–C, 3 C–H and C–S | C21H16S4, C6H10, CH3 and H |
| PSNC#C[Si](C#CNSP)(C#CNSP)[Si](C#CNSP)(C#CNSP)C#CNSP | 1800 | N–S and P–H | C12H17N6P5S5Si2 and PHS |
| O=C(ONO)c1cccc2cccc(P)c12 | 3200 | C–C, N–O and P–H | C10H8P, H2NO and CO2 |
| CC(C)(C=O)OC(=O)[SiH2]C(=O)OP | 3200 | C–O and C–Si | C5H11O4PSi and CO |
| F[SiH2]NNOC1COC(SS/C=C/Br)COC(CCl)CO1 | 2500 | C–C, C–O and N–O | C8H11BrClO3S2, SiH4N2F and CH2O |
| PCC#CP1(C#CCP)=N[PH2]=N[PH2]=N1 | 4000 | C–C, 3 C–P, N=P, 2 N–P and 5 P–H | C3H3NP2, C3H2NP, H2P, PN, 2 H2 and H |
| SB[SiH2][SiH](BS)BS | 2500 | Si–H | B3Si2H8S3 and H |
| CC(C)(NS)OOC12CC3CC(CC(=O)NNO)(C1)CC([SiH2]NP)(C3)C2 | 2500 | N–H and N–O | C15H29N4O3PSSi and H2O (water) |
| COC12CC3CC(CC(NBr)(C3)C1)C2 | 4000 | Br–N, 5 C–C and C–H | C6H10O, C4H7, CHN and Br |
| O=S(=O)(Cl)PNN/N=N/C1CC1 | 2500 | Cl–S, C–N, N–H, N–N and P–S | C3H5, PH2N2, SO2 (sulfur dioxide), HCl and N2 (nitrogen) |
| c1cc2cc(C34CC5CC(CC(C5)C3)C4)ccc2cc1C12CC3CC(CC(C3)C1)C2 | 4000 | C~C, 6 C–C and 2 C–H | C21H23, C7H10, C2H2 and H |
| C=CSSNC(=O)O[SiH]1O[SiH](C(=O)O)O[Si](N=NN=[N+]=[N-])(C(=O)NP)O1 | 1000 | N=N | C5H10N5O8PS2Si3 and N2 |
| O=C(B[SiH3])C(F)(F)C1COCCOC(C(F)(F)C(=O)B[SiH3])CO1 | 3200 | B–H, B–Si, C=O, 3 C–C, C–H, C–O and Si–H | C6H7F2O2, CH4BOSi, C2HBF2O, H3Si, CH2O and H |
| O=C(NNC=Cc1ccc2c(C=CNNC(=O)OC3CC3)c(C=CNNC(=O)OC3CC3)ccc2c1)OC1CC1 | 3200 | 3 C–C, 2 C–N, 2 C–O and 2 N–N | C14H12N3, C4H6NO2, C3H5O, C2H4N2, C3H5 and 2 other small pieces |
| O=C(O)/C=C/NNOc1c(PO)cc(C#C/C=C/C(=O)OP)cc1-c1ccccc1 | 1000 | N–O | C17H13O4P2 and C3H5N2O2 |
| COOOc1cc2ccc3c(NNNNO)cc(C45CC(C(C)(C)B[SiH3])(C4)C5)c4ccc(c1)c2c34 | 1000 | O–O | C24H28BN4O2Si and CH3O2 |
| [N-]=[N+]=NB1NB(N=[N+]=[N-])N(N=[N+]=[N-])BN1N=[N+]=[N-] | 2500 | 2 B–N and N=N | B3H2N11 and 2 N2 (nitrogen) |
| O=COC(=O)[Si](C(=O)OC=O)(C(=O)OC=O)[Si](C(=O)OC=O)(C(=O)OC=O)C(=O)OC=O | 2500 | C=O, 5 C–O, 4 C–Si and Si–Si | C3H2O6Si, C3H2O5Si, 2 CHO, CO2 and 3 CO (carbon monoxide) |
| O=C(P)C12CC(C34CC5CC(C67CC(C(=O)P)(C6)C7)(C3)CC(C36CC(C(=O)P)(C3)C6)(C5)C4)(C1)C2 | 2500 | C–P | C28H35O3P2 and H2P |